Deprotonation enthalpies of O=C(CC(F)F)c1ccc(F)cc1 (computed, isolated molecules, 298.15 K, ±0.6 kcal/mol):

| ion formed | atom | deprotonation enthalpy (kcal/mol) |
| --- | --- | --- |
| O=C([CH-]C(F)F)c1ccc(F)cc1 | C | 343.4 |